# Enthalpies of homolysis of COC(=O)c1ccc(CC(C)=O)cc1 (computed, isolated molecules, 298.15 K, ±0.03 eV)

| bond | radicals formed | enthalpy of homolysis (eV) |
| --- | --- | --- |
| C-O | [CH3] + CC(=O)Cc1ccc(C([O])=O)cc1 | 3.806 |
| C-O | C[O] + CC(=O)Cc1ccc([C]=O)cc1 | 4.368 |
| C-C | CO[C]=O + CC(=O)Cc1cc[c]cc1 | 4.690 |
| C-C | COC(=O)c1cc[c]cc1 + [CH2]C(C)=O | 4.212 |
| C-C | [CH2]c1ccc(C(=O)OC)cc1 + C[C]=O | 3.050 |
| C-C | COC(=O)c1ccc(C[C]=O)cc1 + [CH3] | 3.686 |
| C-H | [CH2]OC(=O)c1ccc(CC(C)=O)cc1 + [H] | 4.303 |
| C-H | COC(=O)c1[c]cc(CC(C)=O)cc1 + [H] | 4.932 |
| C-H | COC(=O)c1c[c]c(CC(C)=O)cc1 + [H] | 4.926 |
| C-H | COC(=O)c1ccc([CH]C(C)=O)cc1 + [H] | 3.635 |
| C-H | [CH2]C(=O)Cc1ccc(C(=O)OC)cc1 + [H] | 4.179 |